Calculated conformers (isolated molecules, atoms numbered as in the SMILES, hydrogens last, ±0.4 kJ/mol):

**N#C[C@H]1CC[C@H](F)[C@@H](OC(F)(F)F)C1**

conformer: shape | ΔE (kJ/mol)
1: C6-C8-O9-C10 -132°; C8-O9-C10-F11 63°; C2 on C3 equatorial; F7 on C6 equatorial; O9 on C8 equatorial | 0.0
2: C6-C8-O9-C10 -138°; C8-O9-C10-F11 -178°; C2 on C3 axial; F7 on C6 axial; O9 on C8 axial | 1.2
3: C6-C8-O9-C10 -68°; C8-O9-C10-F11 80°; C2 on C3 axial; F7 on C6 axial; O9 on C8 axial | 6.6
4: C6-C8-O9-C10 -79°; C8-O9-C10-F11 -33°; C2 on C3 equatorial; F7 on C6 equatorial; O9 on C8 equatorial | 8.0

**C=C[C@H]1CCN[C@H](S(=O)(=O)Nc2ccccc2)CC1**

1: C1-C2-C3-C4 -119°; N6-C7-S8-O9 54°; C7-S8-N11-C12 -52°; S8-N11-C12-C13 -50° | 0.0
2: C1-C2-C3-C4 115°; N6-C7-S8-O9 -60°; C7-S8-N11-C12 52°; S8-N11-C12-C13 49° | 0.1
3: C1-C2-C3-C4 -120°; N6-C7-S8-O9 55°; C7-S8-N11-C12 -53°; S8-N11-C12-C13 126° | 0.1
4: C1-C2-C3-C4 -119°; N6-C7-S8-O9 -60°; C7-S8-N11-C12 52°; S8-N11-C12-C13 -135° | 2.2
5: C1-C2-C3-C4 -120°; N6-C7-S8-O9 53°; C7-S8-N11-C12 66°; S8-N11-C12-C13 53° | 2.4